Vibrations, calculated (gas phase, harmonic)

CSc1ccc(C(=O)O)cc1C(F)(F)[C@@](N)(C(C)C)P(C)C, C15H22F2NO2PS

Harmonic vibrations (cm^-1): 34, 48, 53, 57, 80, 92, 103, 127, 130, 150, 173, 186, 203, 210, 217, 227, 250, 256, 258, 266, 274, 279, 292, 295, 310, 312, 331, 342, 345, 357, 386, 412, 442, 471, 473, 510, 515, 528, 550, 595, 602, 636, 673, 680, 694, 723, 728, 750, 775, 776, 836, 842, 851, 858, 885, 898, 928, 940, 951, 969, 972, 972, 981, 990, 994, 1035, 1088, 1103, 1113, 1123, 1138, 1157, 1166, 1195, 1208, 1214, 1246, 1295, 1307, 1313, 1321, 1332, 1343, 1360, 1377, 1396, 1406, 1426, 1427, 1469, 1476, 1478, 1482, 1493, 1494, 1494, 1500, 1512, 1514, 1522, 1606, 1648, 1654, 1797, 3017, 3039, 3040, 3040, 3044, 3046, 3103, 3115, 3121, 3123, 3139, 3140, 3144, 3144, 3148, 3162, 3208, 3236, 3239, 3489, 3590, 3780
Zero-point energy: 9.632 eV
Entropy at 298.15 K (vibrations below 60 cm^-1 counted as 60): 676.7 J/(mol K)
Rotational constants (GHz): 0.319, 0.194, 0.146

CSc1ccc(C(C)=O)c2c(N(C)CN)cc3ncncc3c12, C17H18N4OS

Harmonic vibrations (cm^-1): 32, 57, 61, 86, 97, 106, 110, 144, 147, 157, 163, 195, 197, 219, 232, 240, 269, 282, 283, 287, 306, 326, 350, 365, 376, 404, 427, 449, 468, 520, 536, 567, 582, 585, 644, 660, 666, 688, 695, 711, 730, 791, 795, 828, 846, 850, 864, 891, 909, 950, 964, 969, 981, 983, 995, 998, 1027, 1033, 1044, 1083, 1117, 1123, 1148, 1150, 1160, 1197, 1203, 1220, 1228, 1262, 1280, 1294, 1313, 1327, 1356, 1361, 1376, 1385, 1394, 1414, 1432, 1437, 1454, 1462, 1472, 1474, 1479, 1489, 1492, 1507, 1521, 1530, 1544, 1595, 1607, 1615, 1653, 1660, 1737, 2979, 2982, 3040, 3049, 3052, 3102, 3122, 3142, 3150, 3162, 3163, 3188, 3190, 3204, 3210, 3224, 3523, 3621
Zero-point energy: 8.914 eV
Entropy at 298.15 K (vibrations below 60 cm^-1 counted as 60): 624.8 J/(mol K)
Rotational constants (GHz): 0.369, 0.204, 0.151